Calculated bond lengths and angles (gas phase, atoms numbered as in the SMILES, hydrogens last)

CN[C@@H]1SCOC[C@@H]1Sc1cc(C)cnc1Br

| bond | length (Å) |
| --- | --- |
| C1-N2 | 1.454 |
| N2-C3 | 1.444 |
| C3-S4 | 1.825 |
| S4-C5 | 1.809 |
| C5-O6 | 1.404 |
| O6-C7 | 1.414 |
| C7-C8 | 1.529 |
| C8-S9 | 1.830 |
| S9-C10 | 1.764 |
| C10:C11 | 1.392 |
| C11:C12 | 1.393 |
| C12-C13 | 1.500 |
| C12:C14 | 1.389 |
| C14:N15 | 1.337 |
| N15:C16 | 1.315 |
| C16-Br17 | 1.891 |
| C8-C3 | 1.529 |
| C16:C10 | 1.405 |
| C1-H18 | 1.088 |
| C1-H19 | 1.088 |
| C1-H20 | 1.099 |
| N2-H21 | 1.014 |
| C3-H22 | 1.099 |
| C5-H23 | 1.092 |
| C5-H24 | 1.086 |
| C7-H25 | 1.095 |
| C7-H26 | 1.088 |
| C8-H27 | 1.089 |
| C11-H28 | 1.083 |
| C13-H29 | 1.090 |
| C13-H30 | 1.088 |
| C13-H31 | 1.089 |
| C14-H32 | 1.083 |

| angle | value (degrees) |
| --- | --- |
| C1-N2-C3 | 112.9 |
| N2-C3-S4 | 111.5 |
| N2-C3-C8 | 111.9 |
| S4-C3-C8 | 107.9 |
| C3-S4-C5 | 95.4 |
| S4-C5-O6 | 112.8 |
| C5-O6-C7 | 111.7 |
| O6-C7-C8 | 111.8 |
| C7-C8-S9 | 105.7 |
| C7-C8-C3 | 113.1 |
| S9-C8-C3 | 112.5 |
| C8-S9-C10 | 100.5 |
| S9-C10-C11 | 119.3 |
| S9-C10-C16 | 124.3 |

CN[C@@H]1SCSC[C@]1(/C=N/O)OC

| bond | length (Å) |
| --- | --- |
| C1-N2 | 1.456 |
| N2-C3 | 1.445 |
| C3-S4 | 1.814 |
| S4-C5 | 1.802 |
| C5-S6 | 1.796 |
| S6-C7 | 1.804 |
| C7-C8 | 1.529 |
| C8-C9 | 1.504 |
| C9=N10 | 1.271 |
| N10-O11 | 1.398 |
| C8-O12 | 1.439 |
| O12-C13 | 1.419 |
| C8-C3 | 1.539 |
| C1-H14 | 1.097 |
| C1-H15 | 1.088 |
| C1-H16 | 1.087 |
| N2-H17 | 1.013 |
| C3-H18 | 1.101 |
| C5-H19 | 1.088 |
| C5-H20 | 1.088 |
| C7-H21 | 1.089 |
| C7-H22 | 1.088 |
| C9-H23 | 1.087 |
| O11-H24 | 0.960 |
| C13-H25 | 1.091 |
| C13-H26 | 1.090 |
| C13-H27 | 1.086 |

| angle | value (degrees) |
| --- | --- |
| C1-N2-C3 | 113.3 |
| N2-C3-S4 | 111.9 |
| N2-C3-C8 | 109.9 |
| S4-C3-C8 | 112.1 |
| C3-S4-C5 | 97.6 |
| S4-C5-S6 | 113.4 |
| C5-S6-C7 | 99.0 |
| S6-C7-C8 | 115.7 |
| C7-C8-C9 | 113.7 |
| C7-C8-O12 | 109.9 |
| C7-C8-C3 | 113.0 |
| C9-C8-O12 | 108.3 |
| C9-C8-C3 | 109.2 |
| O12-C8-C3 | 102.0 |